Isomers (calculated, isolated molecules, 298.15 K)

C10H16 (±0.02 eV)

isomer: relative enthalpy (eV)
- C=C(/C=C/C1CCC1)CC: 0.000
- C=C(C)C=C=CC(C)(C)C: 0.011
- C=C(/C=C/C(C)C)C1CC1: 0.028
- CC#C/C=C(\C)C(C)(C)C: 0.044
- C=C(/C=C/C1CC1)C(C)C: 0.104
- C=CC=C=CCC(C)(C)C: 0.194
- C=CC/C=C(\C)C1CCC1: 0.201
- C=CCC#CCC(C)(C)C: 0.273
- C=C(C)CC=C=CC(C)C: 0.299
- CC(C)(C)CC#CC1CC1: 0.522
- CCCC=C=CC1CCC1: 0.677
- CC(C)C=C=CCC1CC1: 0.713

C14H19NO4S3 (±0.014 eV)

- O=S(=O)(C[C@H]1OCSC[C@H]1NO)[C@@H]1CCSc2ccccc21: 0.000
- O=S(=O)(C[C@H]1OCSC[C@@H]1NO)[C@H]1CCSc2ccccc21: 0.017
- O=S(=O)(C[C@H]1OCSC[C@@H]1NO)[C@@H]1CCSc2ccccc21: 0.033
- O=S(=O)(C[C@H]1OCSC[C@H]1NO)[C@H]1CCSc2ccccc21: 0.043

C6H9BrO3 (±0.009 eV)

- CC(=O)O[C@H]1C[C@H](Br)CO1: 0.000
- CC(=O)O[C@H]1C[C@@H](Br)CO1: 0.000

C8H16O3Si (±0.01 eV)

- COC(=O)/C=C(\O)C[Si](C)(C)C: 0.000
- COC(=O)/C=C(/O)C[Si](C)(C)C: 0.315